Proton affinities, computed (gas phase, 298.15 K, machine-learned potential, ±0.5 kcal/mol)

[SiH3]OCc1ccccc1

ion formed            atom  proton affinity (kcal/mol)
[SiH3][OH+]Cc1ccccc1  O     195.6

[SiH3]OCc1ccco1

ion formed           atom  proton affinity (kcal/mol)
[SiH3][OH+]Cc1ccco1  O     194.0

[SiH3]OCc1cccs1

ion formed           atom  proton affinity (kcal/mol)
[SiH3][OH+]Cc1cccs1  O     194.8

c1ccc(C[SiH2]OCc2cccs2)cc1

ion formed                      atom  proton affinity (kcal/mol)
c1ccc(C[SiH2][OH+]Cc2cccs2)cc1  O     204.8

c1csc(CO[SiH2]C2CC2)c1

ion formed                  atom  proton affinity (kcal/mol)
c1csc(C[OH+][SiH2]C2CC2)c1  O     200.4

C#CCCP(=O)(O)O

ion formed           atom  proton affinity (kcal/mol)
C#CCCP(O)(O)=[OH+]   O     210.5
C#CCCP(=O)(O)[OH2+]  O     179.7

C=C(C)CP(=O)(O)O

ion formed             atom  proton affinity (kcal/mol)
C=C(C)CP(O)(O)=[OH+]   O     208.1
C=C(C)CP(=O)(O)[OH2+]  O     177.6

C=CCP(=O)(O)O

ion formed          atom  proton affinity (kcal/mol)
C=CCP(O)(O)=[OH+]   O     207.2
C=CCP(=O)(O)[OH2+]  O     175.1